## Electron affinities of radicals (calculated, isolated molecules, 298.15 K, from a machine-learned potential, ±2 kJ/mol)

radical	anion	electron affinity (kJ/mol)
C[C](O)C(=O)OCNC(C)=O	CC(=O)NCOC(=O)[C-](C)O	150.2
[CH2]C(=O)NCOC(=O)C(C)O	[CH2-]C(=O)NCOC(=O)C(C)O	199.5
CC(=O)NCOC(=O)C(C)[O]	CC(=O)NCOC(=O)C(C)[O-]	249.5
CC(=O)[N]COC(=O)C(C)O	CC(=O)[N-]COC(=O)C(C)O	317.4